**Isomers, computed (isolated molecules, 298.15 K)**

C7H12S2 (±0.8 kJ/mol)

| isomer | enthalpy above the lowest of these (kJ/mol) |
| --- | --- |
| C1C[C@H]2CCS[C@@H]2CS1 | 0 |
| C1C[C@H]2CCS[C@H]2CS1 | 5 |

C13H14O3 (±3 kJ/mol)

| isomer | enthalpy above the lowest of these (kJ/mol) |
| --- | --- |
| O=C(O)[C@H]1CCC(=O)[C@H](c2ccccc2)C1 | 0 |
| O=C(O)[C@H]1C[C@@H](c2ccccc2)CCC1=O | 0 |
| Cc1ccc([C@H]2CC[C@H](C(=O)O)C2=O)cc1 | 2 |
| CC(=O)[C@H]1C[C@H](Cc2ccccc2)OC1=O | 24 |
| CC(=O)[C@H]1C[C@@H](Cc2ccccc2)C(=O)O1 | 35 |
| CC(=O)O[C@H]1CC[C@H](c2ccccc2)C1=O | 46 |
| CC(=O)C(=O)CCC(=O)c1ccc(C)cc1 | 74 |
| C=C(C)C(=O)CCC(=O)Oc1ccccc1 | 98 |
| Cc1ccc(C(=O)CCC(=O)[C@H]2CO2)cc1 | 182 |
| O=C(CCC(=O)[C@H]1CO1)Cc1ccccc1 | 198 |
| c1ccc(COCOCc2ccco2)cc1 | 224 |
| COc1ccc(COCc2ccco2)cc1 | 237 |

C7H12F3NOS2 (±1 kJ/mol)

| isomer | enthalpy above the lowest of these (kJ/mol) |
| --- | --- |
| CS[C@]1(C(F)(F)F)O[C@@H](N(C)C)CS1 | 0 |
| CS[C@]1(C(F)(F)F)O[C@H](N(C)C)CS1 | 3 |

C8H7N3 (±0.9 kJ/mol)

| isomer | enthalpy above the lowest of these (kJ/mol) |
| --- | --- |
| N#CC/N=C/c1ccncc1 | 0 |
| N#CC/N=C\c1ccncc1 | 20 |

C12H20N2O2S (±1.1 kJ/mol)

| isomer | enthalpy above the lowest of these (kJ/mol) |
| --- | --- |
| O=C(O)[C@H]1CCS[C@H]2CN[C@H]3CNC[C@H]3C[C@H]21 | 0 |
| O=C(O)[C@H]1CCS[C@H]2CN[C@@H]3CNC[C@@H]3C[C@@H]21 | 1 |
| O=C(O)[C@H]1CCS[C@H]2CN[C@@H]3CNC[C@H]3C[C@H]21 | 12 |
| O=C(O)[C@H]1CCS[C@H]2CN[C@@H]3CNC[C@H]3C[C@@H]21 | 15 |

C20H27NO (±1.3 kJ/mol)

| isomer | enthalpy above the lowest of these (kJ/mol) |
| --- | --- |
| CC(=O)c1cccc(C(C)C)c1NC[C@H]1C[C@H]2C[C@@H]3CC[C@]231 | 0 |
| CC(=O)c1cccc(C(C)C)c1NC[C@H]1C[C@H]2C[C@H]3CC[C@]213 | 158 |

C7H9NO5 (±1 kJ/mol)

| isomer | enthalpy above the lowest of these (kJ/mol) |
| --- | --- |
| CC(=O)OCC(=O)O/N=C/[C@H]1CO1 | 0 |
| CC(=O)OCC(=O)O/N=C\[C@H]1CO1 | 2 |

C5H14OP2 (±1.5 kJ/mol)

| isomer | enthalpy above the lowest of these (kJ/mol) |
| --- | --- |
| CP(C)CP(C)(C)=O | 0 |
| COCC[P@H]P(C)C | 224 |